Computed enthalpies of isomers (gas phase, 298.15 K, from a machine-learned potential, ±0.009 eV)

**C4H12N2O2**

isomer: enthalpy above the lowest of these (eV)
NC[C@H](O)[C@@H](O)CN: 0.000
NC[C@H](O)[C@H](O)CN: 0.113

**C7H10N2S**

CC(C)/C=C/c1ncns1: 0.000
CC(C)/C=C\c1ncns1: 0.055

**C14H25N3O**

C(=N\C1CCCCC1)/[C@]12NCNC[C@@H]1CCCO2: 0.000
C(=N\C1CCCCC1)/[C@]12NCNC[C@H]1CCCO2: 0.181
C(=N/C1CCCCC1)/[C@]12NCNC[C@H]1CCCO2: 0.292